# Geometry (calculated, gas phase, Å, at the energy minimum)

40
C13H24FNO
C -1.781 -0.830 0.895
H 0.854 -1.433 0.943
H -1.508 0.215 -3.935
C -2.399 0.302 -3.316
H -3.267 0.020 -3.910
C -0.232 0.871 1.848
C 0.736 0.684 0.681
H 2.612 1.757 -0.862
C -2.283 -0.587 -2.101
N 3.729 0.010 -0.622
H -1.972 1.283 0.686
H 2.543 0.317 1.816
H -2.342 0.062 3.461
H -0.888 -2.080 -0.614
H -2.184 -1.638 -2.396
C -1.680 0.577 1.470
C 3.018 -1.200 -0.671
C 3.128 1.217 -0.062
C 0.615 -0.740 0.131
C -0.827 -1.036 -0.276
H -2.509 1.342 -3.014
F 3.090 -1.902 0.575
C -2.611 0.753 2.660
O -1.137 -0.190 -1.376
C 1.551 -1.055 -1.037
H 3.527 -1.873 -1.360
H -1.523 -1.557 1.672
H -2.808 -1.047 0.594
H -0.150 1.892 2.229
H 0.064 0.204 2.668
H -3.183 -0.501 -1.482
H 1.457 -0.301 -1.819
H 2.106 2.010 1.626
H 4.671 -0.138 -0.302
C 2.156 1.050 1.104
H -3.648 0.557 2.383
H 3.958 1.851 0.246
H 1.231 -2.003 -1.473
H 0.439 1.373 -0.118
H -2.554 1.766 3.058
SMILES: CCO[C@@H]1C[C@@H](C)C[C@H]2CCN[C@@H](F)C[C@@H]21